Geometry and vibrations (calculated, gas phase, Å, at the energy minimum)

CCO[C@@H]1CCC[C@H](S(N)(=O)=O)C[C@H](CCO)C1, C12H25NO4S:

43
CCO[C@@H]1CCC[C@H](S(N)(=O)=O)C[C@H](CCO)C1
C -0.805 0.917 -1.770
H 1.844 1.416 3.248
H 0.924 -2.336 -4.339
N -3.046 1.973 -0.643
H -3.939 1.502 -0.670
H -0.763 2.887 0.432
H 2.741 -1.115 4.706
O -1.910 3.171 -2.504
H -0.523 -1.685 1.224
C 2.187 0.375 3.265
H 1.480 -0.008 5.254
H 3.160 0.540 5.171
C 0.065 2.180 0.372
H 1.778 0.264 0.837
H -0.453 0.732 -2.791
C 0.867 -0.076 1.351
C -1.166 -0.436 -1.153
H 1.138 -2.106 0.854
C 0.062 -1.303 -0.816
H 0.960 2.741 0.654
H -0.070 1.530 2.395
H -0.293 -3.892 -3.121
H -1.772 -0.290 -0.261
H 3.121 0.329 2.693
S -2.288 1.850 -2.107
H -1.160 0.677 1.348
C -0.215 -2.840 -2.836
O -3.118 1.034 -2.940
O 0.964 -2.259 -3.385
O 1.230 -0.477 2.670
H -1.029 -3.170 -0.892
H 0.718 -3.341 -0.994
H -1.101 -2.324 -3.216
H -3.137 2.943 -0.376
C 0.276 1.746 -1.077
H 1.195 1.163 -1.143
C -0.126 -2.734 -1.328
H 0.936 -0.907 -1.338
C -0.148 1.075 1.407
H 0.441 2.638 -1.682
H -1.804 -0.952 -1.869
C 2.406 -0.080 4.688
C 0.369 -1.352 0.683

Vibrational wavenumbers, cm⁻¹: 30, 38, 48, 60, 67, 79, 110, 127, 146, 175, 201, 208, 210, 249, 260, 276, 279, 291, 298, 313, 341, 355, 393, 400, 425, 451, 465, 495, 516, 537, 555, 579, 614, 665, 704, 774, 806, 822, 830, 866, 884, 900, 907, 912, 945, 971, 997, 1018, 1043, 1051, 1073, 1092, 1101, 1105, 1118, 1131, 1141, 1149, 1152, 1169, 1174, 1182, 1192, 1200, 1226, 1253, 1261, 1265, 1289, 1308, 1308, 1316, 1326, 1340, 1353, 1358, 1370, 1390, 1394, 1400, 1403, 1404, 1409, 1415, 1417, 1445, 1457, 1478, 1490, 1492, 1492, 1495, 1500, 1509, 1524, 1536, 1545, 1594, 2960, 2982, 3012, 3013, 3017, 3026, 3027, 3031, 3048, 3049, 3052, 3056, 3060, 3073, 3074, 3081, 3085, 3099, 3101, 3121, 3129, 3134, 3531, 3642, 3859
Zero-point energy: 997.0 kJ/mol
Entropy at 298.15 K (vibrations below 60 cm^-1 counted as 60): 608.0 J/(mol K)
Rotational constants (GHz): 0.444, 0.246, 0.177

C=CCN/C=C/C(F)(F)F, C6H8F3N:

18
C=CCN/C=C/C(F)(F)F
H 2.681 3.615 0.617
F -3.075 -2.341 -0.385
H 0.155 -1.739 -0.757
H 1.717 1.770 1.890
C 2.173 2.801 0.121
H 2.111 2.834 -0.959
H -2.270 -0.351 0.540
C -0.856 -1.564 -0.423
H 1.449 -0.300 0.443
C -1.815 -2.647 -0.726
N -0.417 0.554 0.646
C 1.650 1.787 0.808
C -1.236 -0.464 0.246
F -1.827 -2.950 -2.036
H 0.990 0.720 -0.922
F -1.511 -3.793 -0.089
H -0.868 1.435 0.817
C 0.949 0.633 0.170

Vibrational wavenumbers, cm⁻¹: 42, 50, 82, 119, 130, 220, 278, 320, 405, 425, 434, 461, 550, 583, 591, 654, 727, 792, 899, 939, 956, 984, 998, 1022, 1060, 1146, 1154, 1173, 1240, 1275, 1295, 1318, 1346, 1373, 1398, 1465, 1518, 1526, 1700, 1727, 2999, 3052, 3149, 3165, 3204, 3224, 3244, 3632
Zero-point energy: 359.2 kJ/mol
Entropy at 298.15 K (vibrations below 60 cm^-1 counted as 60): 426.2 J/(mol K)
Rotational constants (GHz): 3.794, 0.458, 0.447

COc1ccc(COC(=S)CCN)cc1, C11H15NO2S:

30
COc1ccc(COC(=S)CCN)cc1
N -2.788 -0.375 -0.035
H 0.597 -2.137 2.263
H 1.246 0.002 -2.795
H 2.713 0.710 4.881
H -2.976 -0.889 -2.649
C -1.278 0.377 -2.460
C 2.132 0.635 1.075
O 1.889 -0.253 3.326
S -0.589 1.859 -2.503
C 0.940 -1.413 1.538
C 1.120 -0.616 -0.738
H 3.645 0.852 3.375
O -0.635 -0.785 -2.391
C -2.765 0.157 -2.431
C 1.675 -0.311 1.986
H 0.096 -2.413 -0.149
H 2.695 1.497 1.398
C 0.672 -1.562 0.191
H -3.210 -0.168 0.861
H 2.173 1.227 -0.985
C 2.643 0.843 3.807
H -4.410 0.379 -1.087
H 2.146 1.790 3.589
C 0.797 -0.784 -2.192
H -1.792 -0.225 0.079
H -3.128 1.577 -0.874
C 1.842 0.476 -0.281
H -3.224 0.796 -3.182
C -3.329 0.516 -1.057
H 1.102 -1.761 -2.560

Vibrational wavenumbers, cm⁻¹: 20, 37, 42, 54, 88, 109, 145, 194, 201, 242, 263, 275, 290, 351, 370, 404, 418, 424, 455, 524, 538, 611, 646, 653, 703, 727, 769, 824, 839, 856, 858, 886, 914, 950, 979, 989, 1005, 1032, 1056, 1081, 1120, 1131, 1162, 1183, 1185, 1196, 1214, 1238, 1246, 1268, 1291, 1321, 1338, 1344, 1358, 1361, 1414, 1426, 1456, 1474, 1480, 1495, 1507, 1516, 1518, 1557, 1631, 1665, 1668, 3007, 3023, 3070, 3080, 3087, 3092, 3135, 3140, 3159, 3180, 3190, 3206, 3223, 3489, 3580
Zero-point energy: 653.4 kJ/mol
Entropy at 298.15 K (vibrations below 60 cm^-1 counted as 60): 520.7 J/(mol K)
Rotational constants (GHz): 0.911, 0.297, 0.277

N=C(S)Cc1cccs1, C6H7NS2:

16
N=C(S)Cc1cccs1
C 0.180 -1.781 -1.983
N 1.841 1.356 2.284
H 0.525 -2.639 -2.534
H 2.019 0.981 3.214
C 0.770 0.894 1.782
H -0.568 1.947 0.509
C -1.159 -0.117 -1.093
S -0.301 -0.222 2.653
H -2.063 0.446 -0.913
C 0.045 0.223 -0.538
H -1.030 -0.592 1.593
H -1.922 -1.690 -2.457
H 1.133 1.989 0.033
S 1.276 -0.872 -1.032
C -1.083 -1.268 -1.926
C 0.337 1.346 0.406

Vibrational wavenumbers, cm⁻¹: 45, 55, 86, 238, 252, 290, 365, 408, 484, 499, 575, 635, 655, 710, 716, 767, 843, 871, 890, 915, 922, 963, 1042, 1061, 1099, 1160, 1218, 1277, 1315, 1323, 1398, 1468, 1482, 1578, 1663, 2687, 3053, 3112, 3205, 3226, 3255, 3461
Zero-point energy: 306.6 kJ/mol
Entropy at 298.15 K (vibrations below 60 cm^-1 counted as 60): 399.4 J/(mol K)
Rotational constants (GHz): 2.271, 0.774, 0.702